Calculated positions (Å) and forces (eV/Å, ±0.009), distorted molecules. Atoms in the order of the SMILES, hydrogens last

CS(=O)(=O)C1=CCC[C@@H]1C=O

Energy above the relaxed shape: 0.363 eV

atom x y z Fx Fy Fz
C1 -1.536 -0.062 2.345 -0.003 0.007 -0.006
S2 -1.311 1.162 1.095 0.042 -0.007 0.048
O3 -0.493 2.210 1.639 -0.006 -0.016 -0.014
O4 -2.602 1.458 0.547 -0.034 0.009 -0.021
C5 -0.364 0.389 -0.162 0.005 0.022 0.021
C6 -0.904 -0.099 -1.279 -0.041 -0.004 -0.031
C7 0.154 -0.613 -2.213 0.000 -0.106 0.038
C8 1.448 0.005 -1.650 -1.128 -5.276 2.828
C9 1.138 0.302 -0.159 0.009 -0.076 0.061
C10 1.683 -0.808 0.705 -0.024 0.007 0.033
O11 1.011 -1.607 1.312 0.013 0.006 -0.016
H12 -0.572 -0.374 2.731 0.003 0.006 -0.003
H13 -2.072 -0.903 1.917 -0.005 -0.003 0.003
H14 -2.130 0.426 3.115 0.002 -0.001 -0.001
H15 -1.966 -0.124 -1.478 0.016 -0.001 0.010
H16 0.174 -1.705 -2.183 -0.018 0.006 -0.011
H17 -0.026 -0.323 -3.247 0.007 0.014 -0.012
H18 2.317 -0.640 -1.775 -0.025 -0.092 0.052
H19 1.630 0.832 -2.098 1.185 5.503 -2.962
H20 1.608 1.232 0.169 0.005 0.004 -0.014
H21 2.786 -0.870 0.731 -0.003 -0.001 -0.004

CC(C)C[C@@H](C)OC(=O)C[S@@](C)=O

Energy above the relaxed shape: 1.554 eV

atom x y z Fx Fy Fz
C1 1.775 2.747 -1.173 0.720 1.867 -1.064
C2 2.084 1.465 -0.477 -0.073 -0.150 2.247
C3 2.759 0.493 -1.357 1.684 -0.756 -3.496
C4 0.782 0.841 0.081 -0.863 1.484 0.692
C5 0.919 -0.495 0.752 1.402 1.513 3.817
C6 1.853 -0.389 2.029 0.612 -0.339 -1.986
O7 -0.343 -0.927 1.374 0.625 0.495 -1.360
C8 -1.134 -1.468 0.474 -0.371 -1.774 -2.080
O9 -0.813 -1.803 -0.675 -0.601 0.963 2.109
C10 -2.517 -1.738 1.032 2.372 -2.841 2.349
S11 -3.591 -0.566 0.610 -3.947 4.009 -2.020
C12 -4.003 -1.092 -1.082 4.021 3.887 -0.977
O13 -4.915 -0.746 1.273 0.587 -0.329 0.667
H14 1.171 3.439 -0.541 0.823 -0.303 -0.284
H15 2.752 3.256 -1.585 -1.884 -0.785 1.009
H16 1.142 2.578 -2.049 0.096 -0.182 -0.078
H17 2.767 1.705 0.404 -0.749 -0.322 -0.977
H18 3.150 -0.402 -0.862 -0.294 0.135 0.000
H19 2.127 0.158 -2.277 0.651 0.468 1.770
H20 3.675 0.947 -1.887 -1.167 -0.425 0.941
H21 0.280 1.575 0.788 0.670 -0.835 -0.570
H22 0.083 0.742 -0.736 -0.233 -0.075 -0.517
H23 1.322 -1.202 0.098 0.054 -1.374 -0.899
H24 2.897 -0.118 1.674 -1.201 -0.379 0.667
H25 1.473 0.365 2.692 -0.101 0.461 0.242
H26 1.859 -1.343 2.561 0.155 0.123 -0.181
H27 -2.480 -1.781 2.149 0.036 0.338 -0.807
H28 -2.906 -2.679 0.724 0.032 -1.049 -0.423
H29 -4.568 -0.262 -1.543 -0.053 -0.542 0.536
H30 -4.514 -1.971 -1.030 -1.180 -2.488 -0.038
H31 -2.979 -1.057 -1.639 -1.821 -0.794 0.711